Calculated positions (Å), a relaxed molecule. Atoms in the order of the SMILES, hydrogens last

C=C/C=C(/C=O)OC(C)=O:

Angles: C1–C2–C3 122°, C2–C3–C4 125°, C3–C4–C5 122°, C3–C4–O7 122°, C5–C4–O7 116°, C4–C5–O6 124°, C4–O7–C8 115°, O7–C8–C9 110°, O7–C8–O10 122°, C9–C8–O10 127°

C3=C4 Z: C2 and O7 on the same side

atom x y z
C1 1.978 1.523 -2.404
C2 1.066 1.056 -1.544
C3 1.052 -0.320 -1.098
C4 0.167 -0.841 -0.235
C5 0.201 -2.261 0.147
O6 -0.644 -2.788 0.829
O7 -0.889 -0.104 0.250
C8 -0.911 0.046 1.617
C9 -2.241 0.557 2.063
O10 0.035 -0.203 2.305
H11 1.975 2.556 -2.720
H12 2.748 0.880 -2.808
H13 0.300 1.711 -1.148
H14 1.808 -0.992 -1.489
H15 1.062 -2.821 -0.255
H16 -2.553 1.393 1.442
H17 -2.971 -0.242 1.944
H18 -2.183 0.851 3.105